**Electron affinities of radicals, computed (isolated molecules, 298.15 K, ±2 kJ/mol)**

radical: anion, electron affinity (kJ/mol)
C=C(C)CC[O]: C=C(C)CC[O-], 194
NC(=O)[CH]OC(=O)C(N)[N+](=O)[O-]: NC(=O)[CH-]OC(=O)C(N)[N+](=O)[O-], 203
C=CC(OC(=O)[CH]Br)C(C)C: C=CC(OC(=O)[CH-]Br)C(C)C, 207
COC1CCC(Br)CC1[S]: COC1CCC(Br)CC1[S-], 240
[NH]C(=O)COC(=O)C(N)[N+](=O)[O-]: [NH-]C(=O)COC(=O)C(N)[N+](=O)[O-], 359